## Conformers (computed, isolated molecules, atoms numbered as in the SMILES, hydrogens last, from a machine-learned potential, ±0.4 kJ/mol)

### CC/C=C\Cc1ccc(N)cc1

| conformer | shape | relative energy (kJ/mol) |
| --- | --- | --- |
| 1 | C1-C2-C3-C4 118°; C3-C4-C5-C6 -115°; C4-C5-C6-C7 -125°; C8-C9-N10-H24 155° | 0.00 |
| 2 | C1-C2-C3-C4 -121°; C3-C4-C5-C6 112°; C4-C5-C6-C7 -66°; C8-C9-N10-H24 28° | 0.21 |
| 3 | C1-C2-C3-C4 -119°; C3-C4-C5-C6 -113°; C4-C5-C6-C7 52°; C8-C9-N10-H24 -156° | 0.33 |
| 4 | C1-C2-C3-C4 -119°; C3-C4-C5-C6 -109°; C4-C5-C6-C7 58°; C8-C9-N10-H24 156° | 0.44 |

### COc1ccc(C2=C[C@H]2C(C)C)cc1

| conformer | shape | relative energy (kJ/mol) |
| --- | --- | --- |
| 1 | C1-O2-C3-C4 180°; C5-C6-C7-C8 0°; C8-C9-C10-C11 -89° | 0.00 |
| 2 | C1-O2-C3-C4 179°; C5-C6-C7-C8 -1°; C8-C9-C10-C11 34° | 0.10 |
| 3 | C1-O2-C3-C4 1°; C5-C6-C7-C8 0°; C8-C9-C10-C11 -90° | 0.69 |
| 4 | C1-O2-C3-C4 0°; C5-C6-C7-C8 -8°; C8-C9-C10-C11 154° | 0.76 |

### CN[C@H]1NC[C@H](CO)[C@]2(S(C)(=O)=O)CCC[C@H]12

| conformer | shape | relative energy (kJ/mol) |
| --- | --- | --- |
| 1 | C1-N2-C3-N4 50°; C5-C6-C7-O8 -68°; C6-C7-O8-H29 37°; C6-C9-S10-C11 -60°; hydrogen bond N2-H···O13 2.16 Å; hydrogen bond O8-H···N4 1.95 Å | 0.00 |
| 2 | C1-N2-C3-N4 -55°; C5-C6-C7-O8 150°; C6-C7-O8-H29 76°; C6-C9-S10-C11 44°; N2 on C3 equatorial; C7 on C6 equatorial; S10 on C9 equatorial; C14 on C9 axial; C16 on C17 equatorial; hydrogen bond O8-H···O13 1.88 Å | 7.80 |
| 3 | C1-N2-C3-N4 160°; C5-C6-C7-O8 -55°; C6-C7-O8-H29 26°; C6-C9-S10-C11 174°; N2 on C3 axial; C7 on C6 axial; S10 on C9 axial; C14 on C9 equatorial; C16 on C17 axial; hydrogen bond N2-H···O13 2.08 Å; hydrogen bond O8-H···N4 1.90 Å | 8.82 |
| 4 | C1-N2-C3-N4 72°; C5-C6-C7-O8 -55°; C6-C7-O8-H29 24°; C6-C9-S10-C11 -82°; N2 on C3 axial; C7 on C6 axial; S10 on C9 axial; C14 on C9 equatorial; C16 on C17 axial; hydrogen bond O8-H···N4 1.90 Å | 12.39 |
| 5 | C1-N2-C3-N4 -75°; C5-C6-C7-O8 66°; C6-C7-O8-H29 85°; C6-C9-S10-C11 71°; N2 on C3 equatorial; C7 on C6 equatorial; S10 on C9 equatorial; C14 on C9 axial; C16 on C17 equatorial | 16.64 |

### CN[C@H]1NC[C@H](CO)[C@]2(S(C)(=O)=O)CCC[C@@H]12

| conformer | shape | relative energy (kJ/mol) |
| --- | --- | --- |
| 1 | C1-N2-C3-N4 64°; C5-C6-C7-O8 172°; C6-C7-O8-H29 -9°; C6-C9-S10-C11 59°; hydrogen bond O8-H···O12 2.07 Å | 0.00 |
| 2 | C1-N2-C3-N4 75°; C5-C6-C7-O8 -60°; C6-C7-O8-H29 178°; C6-C9-S10-C11 36°; N2 on C3 axial; C7 on C6 axial; S10 on C9 axial; C14 on C9 equatorial; C16 on C17 equatorial | 0.48 |
| 3 | C1-N2-C3-N4 150°; C5-C6-C7-O8 57°; C6-C7-O8-H29 178°; C6-C9-S10-C11 39°; hydrogen bond N2-H···O13 2.26 Å | 5.56 |
| 4 | C1-N2-C3-N4 75°; C5-C6-C7-O8 54°; C6-C7-O8-H29 170°; C6-C9-S10-C11 35°; N2 on C3 axial; C7 on C6 axial; S10 on C9 axial; C14 on C9 equatorial; C16 on C17 equatorial | 5.66 |
| 5 | C1-N2-C3-N4 81°; C5-C6-C7-O8 163°; C6-C7-O8-H29 -57°; C6-C9-S10-C11 35°; N2 on C3 axial; C7 on C6 axial; S10 on C9 axial; C14 on C9 equatorial; C16 on C17 equatorial | 6.69 |

### C[C@](CCl)(COC1(NO)CCCCC1)c1ccn[nH]1

| conformer | shape | relative energy (kJ/mol) |
| --- | --- | --- |
| 1 | C1-C2-C3-Cl4 -61°; C1-C2-C5-O6 -60°; C2-C5-O6-C7 -148°; C5-O6-C7-N8 70°; O6-C7-N8-O9 86°; O6 on C7 equatorial; N8 on C7 axial; hydrogen bond O9-H···N18 2.27 Å | 0.00 |
| 2 | C1-C2-C3-Cl4 60°; C1-C2-C5-O6 176°; C2-C5-O6-C7 -168°; C5-O6-C7-N8 -64°; O6-C7-N8-O9 71°; O6 on C7 equatorial; N8 on C7 axial; hydrogen bond N19-H···O6 2.13 Å | 8.53 |
| 3 | C1-C2-C3-Cl4 -172°; C1-C2-C5-O6 62°; C2-C5-O6-C7 -175°; C5-O6-C7-N8 69°; O6-C7-N8-O9 49°; O6 on C7 equatorial; N8 on C7 axial; hydrogen bond O9-H···O6 2.14 Å | 11.58 |
| 4 | C1-C2-C3-Cl4 167°; C1-C2-C5-O6 177°; C2-C5-O6-C7 175°; C5-O6-C7-N8 -165°; O6-C7-N8-O9 56°; O6 on C7 equatorial; N8 on C7 axial; hydrogen bond N19-H···O9 2.13 Å; hydrogen bond N19-H···O6 2.14 Å | 15.58 |
| 5 | C1-C2-C3-Cl4 164°; C1-C2-C5-O6 176°; C2-C5-O6-C7 -167°; C5-O6-C7-N8 53°; O6-C7-N8-O9 45°; O6 on C7 equatorial; N8 on C7 axial; hydrogen bond N19-H···O6 2.15 Å | 19.28 |

### C1CC[C@H]2C[C@H]3CCC[C@H]3S[C@@H]2CC1

| conformer | shape | relative energy (kJ/mol) |
| --- | --- | --- |
| 1 | C3 on C4 equatorial; C7 on C6 equatorial; C9 on C10 axial; C13 on C12 equatorial | 0.00 |
| 2 | differs in other angles | 4.64 |
| 3 | differs in other angles | 7.82 |
| 4 | differs in other angles | 19.98 |
| 5 | differs in other angles | 23.68 |